# Deprotonation enthalpies (calculated, isolated molecules, 298.15 K, ±2 kJ/mol)

## CS(=O)(=O)NC(=S)Nc1ccncc1

| ion formed | atom | deprotonation enthalpy (kJ/mol) |
| --- | --- | --- |
| CS(=O)(=O)[N-]C(=S)Nc1ccncc1 | N | 1323 |
| CS(=O)(=O)NC(=S)[N-]c1ccncc1 | N | 1344 |
| [CH2-]S(=O)(=O)NC(=S)Nc1ccncc1 | C | 1426 |

## CS(=O)(=O)NC(N)=S

| ion formed | atom | deprotonation enthalpy (kJ/mol) |
| --- | --- | --- |
| CS(=O)(=O)[N-]C(N)=S | N | 1365 |
| CS(=O)(=O)NC([NH-])=S | N | 1396 |
| [CH2-]S(=O)(=O)NC(N)=S | C | 1454 |

## CS(=O)NC(=S)NCO

| ion formed | atom | deprotonation enthalpy (kJ/mol) |
| --- | --- | --- |
| CS(=O)[N-]C(=S)NCO | N | 1365 |
| CS(=O)NC(=S)[N-]CO | N | 1383 |